# Calculated conformers (isolated molecules, atoms numbered as in the SMILES, hydrogens last, ±0.4 kJ/mol)

## C[C@H]([C@H]1[C@H]2CCCCC[C@@H]2CN1CN)[C@@H]1CO1

{"conformer": "1", "shape": "C1-C2-C3-C4 172°; C11-N12-C13-N14 -66°; N12-C13-N14-H39 60°; C1-C2-C15-C16 -82°", "energy_above_the_lowest_kj_per_mol": 0.00}
{"conformer": "2", "shape": "C1-C2-C3-C4 172°; C11-N12-C13-N14 -68°; N12-C13-N14-H39 -156°; C1-C2-C15-C16 -82°", "energy_above_the_lowest_kj_per_mol": 2.96}
{"conformer": "3", "shape": "C1-C2-C3-C4 177°; C11-N12-C13-N14 65°; N12-C13-N14-H39 -175°; C1-C2-C15-C16 -84°", "energy_above_the_lowest_kj_per_mol": 3.96}
{"conformer": "4", "shape": "C1-C2-C3-C4 176°; C11-N12-C13-N14 -67°; N12-C13-N14-H39 -154°; C1-C2-C15-C16 39°", "energy_above_the_lowest_kj_per_mol": 12.84}
{"conformer": "5", "shape": "C1-C2-C3-C4 -48°; C11-N12-C13-N14 -64°; N12-C13-N14-H39 58°; C1-C2-C15-C16 -96°", "energy_above_the_lowest_kj_per_mol": 13.54}

## C[C@H]([C@H]1[C@@H]2CCCCC[C@H]2CN1CN)[C@H]1CO1

{"conformer": "1", "shape": "C1-C2-C3-C4 176°; C11-N12-C13-N14 76°; N12-C13-N14-H39 51°; C1-C2-C15-C16 -135°", "energy_above_the_lowest_kj_per_mol": 0.00}
{"conformer": "2", "shape": "C1-C2-C3-C4 174°; C11-N12-C13-N14 -58°; N12-C13-N14-H39 -60°; C1-C2-C15-C16 -136°", "energy_above_the_lowest_kj_per_mol": 1.44}
{"conformer": "3", "shape": "C1-C2-C3-C4 56°; C11-N12-C13-N14 76°; N12-C13-N14-H39 -66°; C1-C2-C15-C16 -14°", "energy_above_the_lowest_kj_per_mol": 3.08}
{"conformer": "4", "shape": "C1-C2-C3-C4 58°; C11-N12-C13-N14 -59°; N12-C13-N14-H39 -62°; C1-C2-C15-C16 -11°", "energy_above_the_lowest_kj_per_mol": 3.76}
{"conformer": "5", "shape": "C1-C2-C3-C4 -43°; C11-N12-C13-N14 -62°; N12-C13-N14-H39 59°; C1-C2-C15-C16 -145°", "energy_above_the_lowest_kj_per_mol": 6.49}

## C[C@H]([C@H]1[C@@H]2CCCCC[C@@H]2CN1CN)[C@H]1CO1

{"conformer": "1", "shape": "C1-C2-C3-C4 -60°; C11-N12-C13-N14 69°; N12-C13-N14-H39 -66°; C1-C2-C15-C16 -23°", "energy_above_the_lowest_kj_per_mol": 0.00}
{"conformer": "2", "shape": "C1-C2-C3-C4 70°; C11-N12-C13-N14 68°; N12-C13-N14-H39 -65°; C1-C2-C15-C16 -19°", "energy_above_the_lowest_kj_per_mol": 5.70}
{"conformer": "3", "shape": "C1-C2-C3-C4 177°; C11-N12-C13-N14 68°; N12-C13-N14-H39 -66°; C1-C2-C15-C16 -136°", "energy_above_the_lowest_kj_per_mol": 6.84}
{"conformer": "4", "shape": "C1-C2-C3-C4 151°; C11-N12-C13-N14 -64°; N12-C13-N14-H39 138°; C1-C2-C15-C16 -39°", "energy_above_the_lowest_kj_per_mol": 11.54}
{"conformer": "5", "shape": "C1-C2-C3-C4 70°; C11-N12-C13-N14 169°; N12-C13-N14-H39 -49°; C1-C2-C15-C16 -143°", "energy_above_the_lowest_kj_per_mol": 15.39}

## C[C@H]([C@@H]1[C@H]2CCCCC[C@H]2CN1CN)[C@H]1CO1

{"conformer": "1", "shape": "C1-C2-C3-C4 -58°; C11-N12-C13-N14 -69°; N12-C13-N14-H39 66°; C1-C2-C15-C16 -134°", "energy_above_the_lowest_kj_per_mol": 0.00}
{"conformer": "2", "shape": "C1-C2-C3-C4 -69°; C11-N12-C13-N14 -68°; N12-C13-N14-H39 -67°; C1-C2-C15-C16 -38°", "energy_above_the_lowest_kj_per_mol": 2.06}
{"conformer": "3", "shape": "C1-C2-C3-C4 80°; C11-N12-C13-N14 68°; N12-C13-N14-H39 -118°; C1-C2-C15-C16 -29°", "energy_above_the_lowest_kj_per_mol": 2.26}
{"conformer": "4", "shape": "C1-C2-C3-C4 -57°; C11-N12-C13-N14 -69°; N12-C13-N14-H39 68°; C1-C2-C15-C16 -135°", "energy_above_the_lowest_kj_per_mol": 9.10}
{"conformer": "5", "shape": "C1-C2-C3-C4 -66°; C11-N12-C13-N14 -67°; N12-C13-N14-H39 -50°; C1-C2-C15-C16 -139°", "energy_above_the_lowest_kj_per_mol": 12.16}